**Computed conformers of CC(=O)NC1(C[C@@H]2CC[C@H](C#N)C2)CSC1 (isolated molecules, atoms numbered as in the SMILES, hydrogens last, from a machine-learned potential, ±0.1 kcal/mol)**

conformer: shape | energy above the lowest (kcal/mol)
1: C1-C2-N4-C5 179°; C2-N4-C5-C6 -66°; N4-C5-C6-C7 -59°; C5-C6-C7-C8 -170° | 0.00
2: C1-C2-N4-C5 170°; C2-N4-C5-C6 63°; N4-C5-C6-C7 45°; C5-C6-C7-C8 178° | 0.13
3: C1-C2-N4-C5 174°; C2-N4-C5-C6 66°; N4-C5-C6-C7 43°; C5-C6-C7-C8 180° | 0.17
4: C1-C2-N4-C5 177°; C2-N4-C5-C6 66°; N4-C5-C6-C7 44°; C5-C6-C7-C8 -178° | 0.20
5: C1-C2-N4-C5 -177°; C2-N4-C5-C6 -180°; N4-C5-C6-C7 179°; C5-C6-C7-C8 -162° | 0.73